Tautomeric equilibria, computed (isolated molecules, 298.15 K, ±0.4 kcal/mol):

tautomer A: tautomer B; ΔH (A to B) (kcal/mol); ΔG (A to B) (kcal/mol); B at equilibrium (%)
NCC#CCC(=O)O: NCC#CC=C(O)O; 16.2; 16.5; <1
NCC#CCC(N)=O: N=C(O)CC#CCN; 11.6; 12.0; <1
NCC#CCC(N)=O: NCC#CC=C(N)O; 16.6; 16.9; <1